Computed bond dissociation enthalpies (gas phase, 298.15 K, some bonds left out, machine-learned potential, ±2 kJ/mol)

C=Cc1cc(C(F)(F)F)n[nH]1

bond	radicals formed	bond dissociation enthalpy (kJ/mol)
C-C	vinyl radical, [CH]=C + FC(F)(F)c1c[c][nH]n1	521
C-H	C=Cc1[c]c(C(F)(F)F)n[nH]1 + hydrogen atom, [H]	510
C-F	C=Cc1cc([C](F)F)n[nH]1 + fluorine atom, [F]	508
C-C	C=Cc1c[c]n[nH]1 + F[C](F)F	476
C-H	[CH]=Cc1cc(C(F)(F)F)n[nH]1 + hydrogen atom, [H]	464
C-H	C=[C]c1cc(C(F)(F)F)n[nH]1 + hydrogen atom, [H]	440
N-H	C=CC1=CC(C(F)(F)F)=N[N]1 + hydrogen atom, [H]	426

O=C(O)CNS(=O)(=O)CBr

bond	radicals formed	bond dissociation enthalpy (kJ/mol)
O-H	[O]C(=O)CNS(=O)(=O)CBr + hydrogen atom, [H]	468
C-O	O=[C]CNS(=O)(=O)CBr + hydroxyl radical, [OH]	463
N-H	O=C(O)C[N]S(=O)(=O)CBr + hydrogen atom, [H]	440
C-H	O=C(O)CNS(=O)(=O)[CH]Br + hydrogen atom, [H]	416
C-C	O=[C]O + [CH2]NS(=O)(=O)CBr	364
C-H	O=C(O)[CH]NS(=O)(=O)CBr + hydrogen atom, [H]	360
C-N	[CH2]C(=O)O + [NH]S(=O)(=O)CBr	359
N-S	[NH]CC(=O)O + O=[S](=O)CBr	319
C-S	O=C(O)CN[S](=O)=O + [CH2]Br	292
C-Br	[CH2]S(=O)(=O)NCC(=O)O + bromine atom, [Br]	285

CC(=O)NC1CC(Cl)CCC1C(C)(C)C

bond	radicals formed	bond dissociation enthalpy (kJ/mol)
N-H	CC(=O)[N]C1CC(Cl)CCC1C(C)(C)C + hydrogen atom, [H]	444
C-H	[CH2]C(C)(C)C1CCC(Cl)CC1NC(C)=O + hydrogen atom, [H]	422
C-H	CC(=O)NC1[CH]C(Cl)CCC1C(C)(C)C + hydrogen atom, [H]	420
C-H	CC(=O)NC1CC(Cl)[CH]CC1C(C)(C)C + hydrogen atom, [H]	419
C-H	[CH2]C(=O)NC1CC(Cl)CCC1C(C)(C)C + hydrogen atom, [H]	414
C-H	CC(=O)NC1CC(Cl)C[CH]C1C(C)(C)C + hydrogen atom, [H]	411
C-H	CC(=O)NC1CC(Cl)CC[C]1C(C)(C)C + hydrogen atom, [H]	405
C-N	acetyl radical, C[C]=O + CC(C)(C)C1CCC(Cl)CC1[NH]	403
C-H	CC(=O)N[C]1CC(Cl)CCC1C(C)(C)C + hydrogen atom, [H]	402
C-H	CC(=O)NC1C[C](Cl)CCC1C(C)(C)C + hydrogen atom, [H]	401
C-N	CC([NH])=O + CC(C)(C)C1[CH]CC(Cl)CC1	393
C-C	methyl radical, [CH3] + CC(C)(C)C1CCC(Cl)CC1N[C]=O	371
C-Cl	CC(=O)NC1C[CH]CCC1C(C)(C)C + chlorine atom, [Cl]	357
C-C	C[C](C)C1CCC(Cl)CC1NC(C)=O + methyl radical, [CH3]	351
C-C	CC(=O)NC1[CH]CCC(Cl)C1 + tert-butyl radical, C[C](C)C	346

CSc1cccc(NC(=O)CC(C)(C)C)c1

bond	radicals formed	bond dissociation enthalpy (kJ/mol)
C-H	CSc1cc[c]c(NC(=O)CC(C)(C)C)c1 + hydrogen atom, [H]	476
C-H	CSc1[c]ccc(NC(=O)CC(C)(C)C)c1 + hydrogen atom, [H]	476
C-H	CSc1c[c]cc(NC(=O)CC(C)(C)C)c1 + hydrogen atom, [H]	472
C-H	CSc1[c]c(NC(=O)CC(C)(C)C)ccc1 + hydrogen atom, [H]	468
C-N	CSc1c[c]ccc1 + CC(C)(C)CC([NH])=O	464
C-H	[CH2]C(C)(C)CC(=O)Nc1cccc(SC)c1 + hydrogen atom, [H]	429
N-H	CSc1cccc([N]C(=O)CC(C)(C)C)c1 + hydrogen atom, [H]	403
C-H	CSc1cccc(NC(=O)[CH]C(C)(C)C)c1 + hydrogen atom, [H]	395
C-H	[CH2]Sc1cccc(NC(=O)CC(C)(C)C)c1 + hydrogen atom, [H]	395
C-C	CSc1cccc(N[C]=O)c1 + [CH2]C(C)(C)C	368
C-S	C[S] + CC(C)(C)CC(=O)Nc1c[c]ccc1	364
C-C	CSc1cccc(NC(=O)C[C](C)C)c1 + methyl radical, [CH3]	363
C-N	CSc1cccc([NH])c1 + CC(C)(C)C[C]=O	348
C-C	[CH2]C(=O)Nc1cccc(SC)c1 + tert-butyl radical, C[C](C)C	347
C-S	methyl radical, [CH3] + CC(C)(C)CC(=O)Nc1cccc([S])c1	284

C#Cc1ccc(CO)nc1

bond	radicals formed	bond dissociation enthalpy (kJ/mol)
C-C	[C]#C + OCc1cc[c]cn1	588
C-H	[C]#Cc1ccc(CO)nc1 + hydrogen atom, [H]	550
C-H	C#Cc1[c]cc(CO)nc1 + hydrogen atom, [H]	476
C-H	C#Cc1c[c]c(CO)nc1 + hydrogen atom, [H]	474
C-H	C#Cc1[c]nc(CO)cc1 + hydrogen atom, [H]	458
O-H	C#Cc1ccc(C[O])nc1 + hydrogen atom, [H]	445
C-C	C#Cc1cc[c]nc1 + [CH2]O	411
C-O	C#Cc1ccc([CH2])nc1 + hydroxyl radical, [OH]	349
C-H	C#Cc1ccc([CH]O)nc1 + hydrogen atom, [H]	327

O=C(O)CNOc1ccccc1

bond	radicals formed	bond dissociation enthalpy (kJ/mol)
C-H	O=C(O)CNOc1[c]cccc1 + hydrogen atom, [H]	476
C-H	O=C(O)CNOc1cc[c]cc1 + hydrogen atom, [H]	475
C-H	O=C(O)CNOc1c[c]ccc1 + hydrogen atom, [H]	471
O-H	[O]C(=O)CNOc1ccccc1 + hydrogen atom, [H]	464
C-O	O=[C]CNOc1ccccc1 + hydroxyl radical, [OH]	459
C-C	O=[C]O + [CH2]NOc1ccccc1	367
C-H	O=C(O)[CH]NOc1ccccc1 + hydrogen atom, [H]	358
N-H	O=C(O)C[N]Oc1ccccc1 + hydrogen atom, [H]	352
C-N	[CH2]C(=O)O + [NH]Oc1ccccc1	276
N-O	[NH]CC(=O)O + phenoxy radical, [O]c1ccccc1	148